Proton affinities, computed (isolated molecules, 298.15 K, from a machine-learned potential, ±1.9 kJ/mol)

**CN(C)C1CC1=O**

ion formed        atom  proton affinity (kJ/mol)
C[NH+](C)C1CC1=O  N     910

**CCCC=NO**

ion formed    atom  proton affinity (kJ/mol)
CCCC=[NH+]O   N     857
CCCC=N[OH2+]  O     762

**CCC1CCCC(O)S1**

ion formed         atom  proton affinity (kJ/mol)
CCC1CCCC(O)[SH+]1  S     861

**[O-][N+]#CO**

ion formed        atom  proton affinity (kJ/mol)
[O-][N+]#C[OH2+]  O     602

**C=CCN(C)C(=O)CN**

ion formed            atom  proton affinity (kJ/mol)
C=CCN(C)C(=[OH+])CN   O     954
C=CCN(C)C(=O)C[NH3+]  N     950

**CCNS(=O)(=O)CO**

ion formed          atom  proton affinity (kJ/mol)
CCNS(=O)(=[OH+])CO  O     803

**CSC(C)=S**

ion formed    atom  proton affinity (kJ/mol)
CSC(C)=[SH+]  S     864
C[SH+]C(C)=S  S     767

**FC=CP**

ion formed  atom  proton affinity (kJ/mol)
FC=C[PH3+]  P     836

**CC(=O)OCC(C)C#N**

ion formed           atom  proton affinity (kJ/mol)
CC(=[OH+])OCC(C)C#N  O     819
CC(=O)OCC(C)C#[NH+]  N     802
CC(=O)[OH+]CC(C)C#N  O     743

**CN(C)COB(O)O**

ion formed         atom  proton affinity (kJ/mol)
C[NH+](C)COB(O)O   N     954
CN(C)COB(O)[OH2+]  O     791